Tautomers, computed (isolated molecules, 298.15 K, ±0.5 kcal/mol)

tautomer A: tautomer B; ΔH (A to B) (kcal/mol); ΔG (A to B) (kcal/mol)
- CC(=O)Nc1ccc(Cl)nc1: CC(O)=Nc1ccc(Cl)nc1; 10.9; 11.4
- CC(=O)Nc1ccc(Cl)nc1: C=C(O)Nc1ccc(Cl)nc1; 24.3; 25.0
- NCC1CCC(=O)C(C(N)=O)C1: NCC1CC=C(O)C(C(N)=O)C1; 8.6; 9.6
- NCC1CCC(=O)C(C(N)=O)C1: NCC1CCC(O)=C(C(N)=O)C1; -1.8; -1.3
- NCC1CCC(=O)C(C(N)=O)C1: N=C(O)C1=C(O)CCC(CN)C1; 12.1; 13.1
- NCC1CCC(=O)C(C(N)=O)C1: NCC1CC=C(O)C(=C(N)O)C1; 26.2; 26.6